## Computed reaction enthalpies from bond strengths (gas phase, 298.15 K, bond dissociation enthalpies in kcal/mol, ±0.5 kcal/mol)

O=C(CF)Nc1nnsn1 + hydrogen ([H][H]) -> hydrogen fluoride (F) + CC(=O)Nc1nnsn1: ΔH -25.2 kcal/mol
  broken: F-C in O=C(CF)Nc1nnsn1 105.2, H-H in hydrogen ([H][H]) 104.1
  formed: F-H in hydrogen fluoride (F) 136.3, C-H in CC(=O)Nc1nnsn1 98.2

O=C(CF)n1cnnn1 + hydrogen ([H][H]) -> O=Cn1cnnn1 + fluoromethane (CF): ΔH -5.3 kcal/mol
  broken: C-C in O=C(CF)n1cnnn1 90.7, H-H in hydrogen ([H][H]) 104.1
  formed: C-H in O=Cn1cnnn1 99.1, C-H in fluoromethane (CF) 101.0